**Heats of reaction (computed, isolated molecules, 298.15 K, ±4 kJ/mol)**

reaction: ΔH (kJ/mol)
- c1ccc2c(c1)ccc1cncnc12 + O[N+](=O)[O-] (nitric acid) -> O=[N+]([O-])c1cccc2c1ccc1cncnc12 + O (water): -108.8
- c1ccc2c(c1)ccc1cncnc12 + O[N+](=O)[O-] (nitric acid) -> O=[N+]([O-])c1ccc2ccc3cncnc3c2c1 + O (water): -124.2
- c1ccc2c(c1)ccc1cncnc12 + ClCl (chlorine) -> Clc1ncc2ccc3ccccc3c2n1 + Cl (hydrogen chloride): -126.0
- c1ccc2c(c1)ccc1cncnc12 + ClCl (chlorine) -> Clc1cccc2c1ccc1cncnc12 + Cl (hydrogen chloride): -120.1
- c1ccc2c3c(ccc2c1)CCCC3 + ClCl (chlorine) -> ClC1CCCc2c1ccc1ccccc21 + Cl (hydrogen chloride): -130.2
- c1ccc2c3c(ccc2c1)CCCC3 + ClCl (chlorine) -> Clc1ccc2ccc3c(c2c1)CCCC3 + Cl (hydrogen chloride): -125.0
- c1ccc2c3c(ccc2c1)CCCC3 + ClCl (chlorine) -> Clc1cc2c(c3ccccc13)CCCC2 + Cl (hydrogen chloride): -123.4
- c1ccc2c3c(ccc2c1)CCCC3 + O[N+](=O)[O-] (nitric acid) -> O=[N+]([O-])c1ccc2ccc3c(c2c1)CCCC3 + O (water): -132.2
- c1ccc2c3c(ccc2c1)CCCC3 + ClCl (chlorine) -> ClC1CCCc2ccc3ccccc3c21 + Cl (hydrogen chloride): -130.0
- c1ccc2c3c(ccc2c1)CCCC3 + O[N+](=O)[O-] (nitric acid) -> O=[N+]([O-])c1cc2ccccc2c2c1CCCC2 + O (water): -118.6
- c1ccc2c[nH]cc2c1 + O[N+](=O)[O-] (nitric acid) -> O=[N+]([O-])c1ccc2c[nH]cc2c1 + O (water): -136.7
- c1ccc2c[nH]cc2c1 + ClCl (chlorine) -> Clc1[nH]cc2ccccc12 + Cl (hydrogen chloride): -113.7
- c1ccc2c[nH]cc2c1 + ClCl (chlorine) -> Clc1ccc2c[nH]cc2c1 + Cl (hydrogen chloride): -125.3
- c1ccc2c[nH]cc2c1 + O[N+](=O)[O-] (nitric acid) -> O=[N+]([O-])c1cccc2c[nH]cc12 + O (water): -137.5
- c1ccc2cc(OCN3CCCOC3)ccc2c1 + ClCl (chlorine) -> ClC1OCCCN1COc1ccc2ccccc2c1 + Cl (hydrogen chloride): -151.3
- c1ccc2cc(OCN3CCCOC3)ccc2c1 + O[N+](=O)[O-] (nitric acid) -> O=[N+]([O-])c1cccc2ccc(OCN3CCCOC3)cc12 + O (water): -110.2
- c1ccc2cc(OCN3CCCOC3)ccc2c1 + ClCl (chlorine) -> ClC1COCN(COc2ccc3ccccc3c2)C1 + Cl (hydrogen chloride): -126.2
- c1ccc2cc(OCN3CCCOC3)ccc2c1 + O[N+](=O)[O-] (nitric acid) -> O=[N+]([O-])c1cc2ccccc2cc1OCN1CCCOC1 + O (water): -107.2
- c1ccc2cc(OCN3CCCOC3)ccc2c1 + ClCl (chlorine) -> Clc1c(OCN2CCCOC2)ccc2ccccc12 + Cl (hydrogen chloride): -110.4
- c1ccc2cc(OCN3CCCOC3)ccc2c1 + ClCl (chlorine) -> Clc1cccc2ccc(OCN3CCCOC3)cc12 + Cl (hydrogen chloride): -124.9